Proton affinities of C=CCC(N)CCO (computed, gas phase, 298.15 K, from a machine-learned potential, ±0.5 kcal/mol)

ion formed: atom, proton affinity (kcal/mol)
C=CCC([NH3+])CCO: N, 231.9